Bond dissociation enthalpy by substituent (computed, isolated molecules, 298.15 K, ±0.5 kcal/mol)

| substituent | molecule | product | bond dissociation enthalpy (kcal/mol) |
| --- | --- | --- | --- |
| acetamido | CC(=O)NCNCF | [CH2]NC(C)=O + [NH]CF | 83.3 |
| chloro | FCNCCl | [NH]CF + [CH2]Cl | 85.6 |
| ethynyl | C#CCNCF | C#C[CH2] + [NH]CF | 72.8 |
| cyano | N#CCNCF | [CH2]C#N + [NH]CF | 75.9 |
| cyclopropyl | FCNCC1CC1 | [NH]CF + [CH2]C1CC1 | 83.8 |
| fluoro | FCNCF | [CH2]F + [NH]CF | 92.6 |
| methyl | CCNCF | [CH2]C + [NH]CF | 85.7 |
| isopropyl | CC(C)CNCF | [CH2]C(C)C + [NH]CF | 86.3 |
| amino | NCNCF | [CH2]N + [NH]CF | 82.3 |
| hydroxymethyl | OCCNCF | [CH2]CO + [NH]CF | 87.9 |
| carbamoyl | NC(=O)CNCF | [CH2]C(N)=O + [NH]CF | 83.0 |
| formyl | O=CCNCF | [CH2]C=O + [NH]CF | 78.8 |